# Deprotonation enthalpies of C=CC(OC(C)=N)c1ccc(N)cc1, calculated (isolated molecules, 298.15 K, ±2 kJ/mol)

| ion formed | atom | deprotonation enthalpy (kJ/mol) |
| --- | --- | --- |
| C=CC(OC(C)=N)c1ccc([NH-])cc1 | N | 1521 |